Computed binding of pairs of molecules (gas phase, best geometry found, against the relaxed molecules far apart, ±0.004 eV)

{"pair": "COC(=S)CF with N", "binding_energy_ev": 0.169, "closest_contact": "H···N 2.43 Å"}